**Conformers of O=C(O)C(=O)CC(F)(F)F, computed (isolated molecules, atoms numbered as in the SMILES, hydrogens last, from a machine-learned potential, ±0.4 kJ/mol)**

conformer,shape,ΔE (kJ/mol)
1,O1-C2-O3-H11 -180°; O1-C2-C4-O5 180°; C2-C4-C6-C7 180°; C4-C6-C7-F8 -180°; hydrogen bond O3-H···O5 2.05 Å,0.00
2,O1-C2-O3-H11 -179°; O1-C2-C4-O5 175°; C2-C4-C6-C7 -96°; C4-C6-C7-F8 57°; hydrogen bond O3-H···O5 2.05 Å,3.27
3,O1-C2-O3-H11 0°; O1-C2-C4-O5 -180°; C2-C4-C6-C7 -179°; C4-C6-C7-F8 180°,9.27
4,O1-C2-O3-H11 0°; O1-C2-C4-O5 -159°; C2-C4-C6-C7 88°; C4-C6-C7-F8 62°,10.54